Relaxed molecules, computed positions (Å). Atoms in no particular order

atom	x (Å)	y (Å)	z (Å)
H1	0.15	-0.58	-1.29
H2	0.78	-0.90	0.34
H3	3.44	3.94	-0.51
H4	-0.71	-2.37	1.96
C5	1.24	1.72	-0.20
C6	1.85	3.05	-0.13
H7	-2.11	-3.42	-1.06
C8	-0.02	1.58	0.23
C9	-1.08	-1.86	-0.09
O10	1.32	4.06	0.28
H11	-2.23	-3.00	1.32
H12	-2.07	-1.28	1.72
O13	-0.75	0.46	0.26
H14	-1.09	-2.33	-2.14
C15	-0.12	-0.72	-0.24
O16	3.12	3.04	-0.59
H17	-0.56	2.43	0.61
C18	-1.55	-2.15	1.30
C19	-1.45	-2.57	-1.15
H20	1.84	0.91	-0.60

Bonds of each atom but hydrogen, with their lengths:
C5: C6 1.46, C8 1.34, H20 1.08
C6: C5 1.46, O10 1.21, O16 1.35
C8: C5 1.34, O13 1.34, H17 1.08
C9: C15 1.50, C18 1.50, C19 1.33
O10: C6 1.21
O13: C8 1.34, C15 1.43
C15: H1 1.09, H2 1.09, C9 1.50, O13 1.43
O16: H3 0.96, C6 1.35
C18: H4 1.09, C9 1.50, H11 1.09, H12 1.10
C19: H7 1.08, C9 1.33, H14 1.08

Double bonds: C5=C8, C6=O10, C9=C19

SMILES: C=C(C)CO/C=C/C(=O)O

Atoms in the order of the SMILES: C19, C9, C18, C15, O13, C8, C5, C6, O10, O16


atom	x (Å)	y (Å)	z (Å)
C1	0.68	0.68	0.32
H2	2.58	-0.05	1.07
H3	-1.31	1.47	0.04
H4	-1.73	1.77	2.45
H5	2.45	0.66	-1.79
H6	1.98	0.32	3.44
C7	-0.54	1.20	0.75
H8	0.13	1.22	-2.27
H9	-0.17	-2.98	-1.82
H10	-0.25	-2.08	-0.30
N11	0.10	1.06	3.06
C12	1.28	0.56	2.66
C13	-0.26	-1.98	-1.39
C14	-0.78	1.37	2.11
C15	1.60	0.36	1.32
C16	-1.55	-1.40	-1.79
C17	-2.59	-0.88	-2.11
H18	-3.51	-0.44	-2.41
O19	0.85	-1.22	-1.83
Si20	1.04	0.37	-1.48

Bonds of each atom but hydrogen, with their lengths:
C1: C7 1.39, C15 1.40, Si20 1.86
C7: C1 1.39, H3 1.08, C14 1.39
N11: C12 1.34, C14 1.33
C12: H6 1.08, N11 1.34, C15 1.39
C13: H9 1.09, H10 1.09, C16 1.47, O19 1.42
C14: H4 1.09, C7 1.39, N11 1.33
C15: C1 1.40, H2 1.09, C12 1.39
C16: C13 1.47, C17 1.21
C17: C16 1.21, H18 1.06
O19: C13 1.42, Si20 1.64
Si20: C1 1.86, H5 1.47, H8 1.47, O19 1.64

Triple bond: C16#C17
Aromatic bonds: C1:C7, C1:C15, C7:C14, N11:C12, N11:C14, C12:C15

SMILES: C#CCO[SiH2]c1ccncc1

Atoms in the order of the SMILES: C17, C16, C13, O19, Si20, C1, C7, C14, N11, C12, C15